**Isomers, calculated (isolated molecules, 298.15 K)**

**C7H15BO4 (±0.9 kJ/mol)**

isomer: ΔH relative to the lowest isomer listed (kJ/mol)
OC[C@@H]1C[C@@H](O)CC[C@@H]1B(O)O: 3.6
OC[C@@H]1C[C@@H](O)CC[C@H]1B(O)O: 11.1
OC[C@@H]1C[C@H](O)CC[C@@H]1B(O)O: 16.9
OC[C@@H]1C[C@H](O)CC[C@H]1B(O)O: 0.0

**C6H13NO2 (±1.7 kJ/mol)**

CN[C@@H]1CCCO[C@@H]1O: 0.0
CN(C)C1COCOC1: 87.3

**C7H9NO2 (±0.8 kJ/mol)**

O=C(O)/C=C\C=N\C1CC1: 5.2
O=C(O)/C=C/C=N/C1CC1: 0.0
O=C(O)/C=C/C=N\C1CC1: 14.5
O=C(O)/C=C\C=N/C1CC1: 27.2

**C9H8FNO2 (±1 kJ/mol)**

O=C(COc1ccccc1)/N=C/F: 0.0
O=C(COc1ccccc1)/N=C\F: 5.8

**C16H25NO2S2 (±1.3 kJ/mol)**

O=C([C@@H]1C[C@]23CCC[C@@H]2CN[C@@H]3S1)[C@H]1CSC[C@H]1CCO: 61.3
O=C([C@@H]1C[C@@]23CCC[C@H]2CN[C@H]3S1)[C@@H]1CSC[C@@H]1CCO: 66.0
O=C([C@@H]1C[C@@]23CCC[C@@H]2CN[C@H]3S1)[C@H]1CSC[C@@H]1CCO: 0.0

**C13H23BClN3O6 (±4 kJ/mol)**

C=C[C@@]1(O)OC[C@@](Cl)(OCCB(O)O)[C@H](/N=N/[C@H]2CCCCN2)O1: 3.1
COC(=O)CN(B(O)OC#N)[C@@]1(CC(C)C)CON[C@@]1(Cl)CCO: 0.0

**C10H9N3O (±3 kJ/mol)**

NC(=O)c1c[nH]c(-c2ccccc2)n1: 4.4
Nc1nc(O)cc(-c2ccccc2)n1: 2.4
CC(=O)c1cccc2nc(C)nnc12: 186.1
O=Cc1[nH]cnc1Cc1ccccn1: 108.6
CC(=O)Nc1cncc2ccncc12: 78.0
O=C(Nc1ncc[nH]1)c1ccccc1: 38.0
c1ccc(OCc2ccnnc2)nc1: 246.2
NC(=O)c1nc(-c2ccccc2)c[nH]1: 0.0

**C8H9ClO2 (±2 kJ/mol)**

C#CCCC(=O)C(=O)CCCl: 27.8
ClC/C=C/OCc1ccco1: 0.0